**Geometry and vibrations (calculated, isolated molecules, Å, at the energy minimum)**

OC(O)(COC(F)(F)F)c1ccncc1, C8H8F3NO3

Vibrational wavenumbers, cm⁻¹: 14, 36, 50, 60, 136, 168, 217, 223, 260, 313, 362, 365, 386, 438, 440, 450, 500, 534, 587, 620, 625, 654, 676, 699, 762, 804, 841, 899, 910, 966, 980, 991, 1008, 1009, 1091, 1100, 1102, 1129, 1169, 1201, 1220, 1243, 1259, 1274, 1305, 1315, 1355, 1366, 1398, 1440, 1459, 1506, 1531, 1612, 1648, 3080, 3148, 3177, 3179, 3207, 3224, 3797, 3816
Zero-point energy: 103.4 kcal/mol
Entropy at 298.15 K (vibrations below 60 cm^-1 counted as 60): 484.7 J/(mol K)
Rotational constants (GHz): 1.370, 0.280, 0.275

23
OC(O)(COC(F)(F)F)c1ccncc1
H -2.460 -0.133 -0.809
C -0.398 0.447 -0.988
O 0.466 -0.311 2.527
C 0.647 0.612 -1.890
C -1.621 0.000 -1.474
C 0.421 0.326 -3.232
H 0.291 2.566 0.370
O -1.419 0.952 1.074
C -0.175 0.705 0.488
C 1.137 -1.219 3.247
H -2.685 -0.598 -3.240
F 2.439 -1.238 2.955
H -1.279 0.978 2.026
H -0.090 -1.410 0.863
H 1.217 0.448 -3.955
O 0.713 1.770 0.706
C 0.484 -0.519 1.109
H 1.508 -0.609 0.753
F 0.998 -0.918 4.524
F 0.681 -2.461 3.052
H 1.613 0.965 -1.558
C -1.742 -0.254 -2.835
N -0.748 -0.101 -3.713

Cc1ccc([C@H]([C@H]2C[C@H]2C)C(F)(F)F)c(C)c1, C14H17F3

Vibrational wavenumbers, cm⁻¹: 16, 34, 43, 58, 63, 111, 132, 154, 179, 190, 206, 226, 264, 281, 302, 315, 346, 375, 410, 451, 470, 482, 533, 550, 554, 571, 593, 695, 733, 746, 783, 824, 842, 858, 863, 893, 908, 929, 948, 971, 1005, 1009, 1038, 1046, 1061, 1064, 1066, 1115, 1122, 1142, 1153, 1176, 1185, 1203, 1210, 1235, 1256, 1277, 1289, 1294, 1319, 1332, 1372, 1401, 1416, 1417, 1429, 1441, 1445, 1496, 1498, 1501, 1502, 1505, 1509, 1519, 1547, 1626, 1665, 3033, 3039, 3040, 3099, 3105, 3105, 3113, 3120, 3127, 3129, 3133, 3157, 3158, 3170, 3175, 3198, 3228
Zero-point energy: 175.7 kcal/mol
Entropy at 298.15 K (vibrations below 60 cm^-1 counted as 60): 554.2 J/(mol K)
Rotational constants (GHz): 0.744, 0.311, 0.287

34
Cc1ccc([C@H]([C@H]2C[C@H]2C)C(F)(F)F)c(C)c1
C 0.756 0.624 0.637
H -1.367 -4.909 -1.479
H 2.098 1.397 -0.912
C -1.003 -2.797 -1.356
H -1.162 -0.571 2.508
C 1.893 0.192 1.544
H -0.310 3.126 1.586
C 0.187 -2.238 -1.809
C 1.128 3.157 -0.027
H -2.682 -1.150 1.835
C -1.072 -1.126 0.424
H 1.668 -0.725 -1.532
H 1.943 3.744 -0.430
C 0.742 -1.141 -1.161
H 0.024 1.066 1.311
C 0.566 3.689 1.264
H 1.304 3.651 2.065
C 0.129 -0.574 -0.047
H -2.691 -3.918 -2.077
C -1.792 -0.562 1.620
H 0.685 -2.659 -2.673
H 0.253 4.724 1.136
H -2.545 -2.643 0.120
F 1.496 -0.728 2.434
H 0.371 2.735 -2.095
C -1.614 -2.223 -0.243
C -1.606 -3.998 -2.028
H -1.226 -4.110 -3.042
F 2.919 -0.335 0.864
H -2.110 0.468 1.448
H -0.815 2.394 -0.756
F 2.381 1.225 2.246
C 1.234 1.683 -0.329
C 0.219 2.530 -1.046